**Computed electron affinities of radicals (isolated molecules, 298.15 K, machine-learned potential, ±0.5 kcal/mol)**

radical: anion, electron affinity (kcal/mol)
C=CC=C[C](C=O)CO: C=CC=C[C-](C=O)CO, 53.2
C=CC=CC(C=O)C[O]: C=CC=CC(C=O)C[O-], 58.6